# Vibrations (computed, gas phase, harmonic)

## CC#CC[C@@](O)(C#N)C1CCC1, C10H13NO

Frequencies (harmonic, cm-1): 27, 44, 55, 85, 104, 160, 161, 177, 217, 266, 302, 339, 375, 408, 424, 439, 465, 571, 601, 698, 718, 763, 790, 847, 910, 926, 940, 972, 1000, 1043, 1056, 1060, 1064, 1136, 1152, 1172, 1181, 1213, 1253, 1262, 1267, 1268, 1289, 1294, 1323, 1376, 1413, 1421, 1471, 1485, 1492, 1492, 1492, 1520, 2281, 2318, 3052, 3053, 3059, 3068, 3073, 3074, 3102, 3120, 3129, 3129, 3132, 3144, 3761
Zero-point energy: 547.2 kJ/mol
Entropy at 298.15 K (vibrations below 60 cm^-1 counted as 60): 478.4 J/(mol K)
Rotational constants (GHz): 2.101, 0.485, 0.467

## CC#CC[C@@](O)(C#N)CO, C7H9NO2

Frequencies (harmonic, cm-1): 29, 46, 76, 133, 142, 171, 213, 251, 283, 324, 375, 395, 430, 444, 455, 507, 570, 626, 755, 789, 909, 944, 1055, 1060, 1069, 1104, 1116, 1157, 1172, 1245, 1290, 1331, 1394, 1404, 1422, 1435, 1480, 1492, 1492, 1506, 2285, 2318, 3045, 3053, 3063, 3117, 3124, 3129, 3131, 3757, 3820
Zero-point energy: 394.4 kJ/mol
Entropy at 298.15 K (vibrations below 60 cm^-1 counted as 60): 442.5 J/(mol K)
Rotational constants (GHz): 2.016, 0.809, 0.666

## CC#CC[C@@](O)(C#N)SC, C7H9NOS

Frequencies (harmonic, cm-1): 24, 45, 63, 91, 140, 158, 169, 197, 223, 259, 328, 352, 373, 388, 429, 480, 501, 585, 654, 741, 771, 875, 976, 989, 1020, 1049, 1056, 1060, 1136, 1174, 1261, 1328, 1358, 1404, 1421, 1473, 1475, 1491, 1492, 1495, 2291, 2320, 3052, 3054, 3061, 3112, 3128, 3129, 3151, 3157, 3752
Zero-point energy: 381.0 kJ/mol
Entropy at 298.15 K (vibrations below 60 cm^-1 counted as 60): 464.2 J/(mol K)
Rotational constants (GHz): 1.942, 0.687, 0.585

## CC(=O)[C@@](O)(C#N)CC(C)(C)C, C9H15NO2

Frequencies (harmonic, cm-1): 43, 66, 105, 116, 134, 148, 182, 226, 238, 272, 297, 316, 330, 336, 372, 395, 414, 423, 457, 488, 496, 580, 604, 648, 749, 760, 884, 917, 951, 957, 966, 983, 991, 1027, 1058, 1060, 1115, 1168, 1228, 1244, 1265, 1291, 1346, 1364, 1402, 1404, 1408, 1424, 1435, 1469, 1477, 1487, 1488, 1494, 1497, 1513, 1519, 1529, 1781, 2278, 3020, 3023, 3030, 3034, 3053, 3074, 3095, 3099, 3105, 3110, 3120, 3129, 3152, 3171, 3656
Zero-point energy: 601.0 kJ/mol
Entropy at 298.15 K (vibrations below 60 cm^-1 counted as 60): 481.6 J/(mol K)
Rotational constants (GHz): 1.344, 0.658, 0.607